Reaction energies (calculated, gas phase, 298.15 K, ±3 kJ/mol):

reaction                                                                  ΔH (kJ/mol)  ΔG (kJ/mol)
C=CCC1=CC1C=O + hydrogen bromide (Br) -> C=CCC1(Br)CC1C=O                 -149         -100
COC1CCN(C=O)C1 + hydrogen peroxide (OO) -> COC1CCN(C(=O)O)C1 + water (O)  -350         -344